Computed isomers (gas phase, 298.15 K, ±0.3 kcal/mol):

**C17H17N**

isomer: enthalpy above the lowest of these (kcal/mol)
C#CC[C@H](C=C)C[C@@H](C=C)c1ccc(C#N)cc1: 0.8
C#CC[C@H](C=C)C[C@H](C=C)c1ccc(C#N)cc1: 0.0

**C12H11FO2**

C=C/C=C(/Oc1ccccc1)C(=O)CF: 2.0
C=C/C=C(\Oc1ccccc1)C(=O)CF: 0.0